Reaction thermochemistry (calculated, gas phase, 298.15 K, ±3 kJ/mol)

| reaction | ΔH (kJ/mol) | ΔG (kJ/mol) | log10 K |
| --- | --- | --- | --- |
| NCCOC(F)(F)F + methane (C) -> ethylamine (CCN) + COC(F)(F)F | 25.3 | 15.5 | -2.7 |
| NCCOC(F)(F)F + chlorine (ClCl) -> NCC(Cl)OC(F)(F)F + hydrogen chloride (Cl) | -122.7 | -119.3 | 20.9 |
| NCCOC(F)(F)F + chlorine (ClCl) -> NC(Cl)COC(F)(F)F + hydrogen chloride (Cl) | -138.4 | -134.9 | 23.6 |
| NCCOC(F)(F)F + methane (C) -> CCOC(F)(F)F + methylamine (CN) | 19.4 | 10.1 | -1.8 |
| COCC(=O)NC(N)(OC#N)C(N)c1nnn[nH]1 + water (O) -> COCC(=O)NC(N)(OC(N)=O)C(N)c1nnn[nH]1 | -155.8 | -106.1 | 18.6 |
| COCC(=O)NC(N)(OC#N)C(N)c1nnn[nH]1 + water (O) -> COCC(=O)O + N#COC(N)(N)C(N)c1nnn[nH]1 | 18.8 | 10.3 | -1.8 |
| COCC(=O)NC(N)(OC#N)C(N)c1nnn[nH]1 + methane (C) -> COCC(=O)NC(N)(CN)OC#N + Cc1nnn[nH]1 | 24.2 | 10.9 | -1.9 |
| COCC(=O)NC(N)(OC#N)C(N)c1nnn[nH]1 + methane (C) -> CCOC + N#COC(N)(NC=O)C(N)c1nnn[nH]1 | 47.0 | 37.8 | -6.6 |
| COCC(=O)NC(N)(OC#N)C(N)c1nnn[nH]1 + chlorine (ClCl) -> N#COC(N)(NC(=O)COCCl)C(N)c1nnn[nH]1 + hydrogen chloride (Cl) | -132.2 | -125.9 | 22.1 |
| COCC(=O)NC(N)(OC#N)C(N)c1nnn[nH]1 + chlorine (ClCl) -> COC(Cl)C(=O)NC(N)(OC#N)C(N)c1nnn[nH]1 + hydrogen chloride (Cl) | -129.0 | -123.9 | 21.7 |
| C#Cc1ccncc1C#N + nitric acid (O[N+](=O)[O-]) -> C#Cc1ccnc([N+](=O)[O-])c1C#N + water (O) | -88.1 | -83.9 | 14.7 |
| C#Cc1ccncc1C#N + water (O) -> C#Cc1ccncc1C(N)=O | -76.0 | -27.6 | 4.8 |
| C#Cc1ccncc1C#N + nitric acid (O[N+](=O)[O-]) -> C#Cc1cc([N+](=O)[O-])ncc1C#N + water (O) | -107.4 | -102.1 | 17.9 |
| C#Cc1ccncc1C#N + hydrogen ([H][H]) -> C=Cc1ccncc1C#N | -180.3 | -143.7 | 25.2 |
| C#Cc1ccncc1C#N + methane (C) -> acetylene (C#C) + Cc1ccncc1C#N | 17.6 | 15.8 | -2.8 |
| C#Cc1ccncc1C#N + methane (C) -> C#Cc1ccncc1C + hydrogen cyanide (C#N) | 22.1 | 19.6 | -3.4 |
| C#Cc1ccncc1C#N + chlorine (ClCl) -> C#Cc1cc(Cl)ncc1C#N + hydrogen chloride (Cl) | -123.8 | -121.9 | 21.4 |
| C#Cc1ccncc1C#N + chlorine (ClCl) -> C#Cc1c(Cl)cncc1C#N + hydrogen chloride (Cl) | -111.3 | -109.3 | 19.1 |
| ClC1CCC2CCC12 + chlorine (ClCl) -> ClC1CCC2(Cl)CCC12 + hydrogen chloride (Cl) | -135.9 | -133.5 | 23.4 |
| ClC1CCC2CCC12 + chlorine (ClCl) -> ClC1CC(Cl)C2CCC12 + hydrogen chloride (Cl) | -127.9 | -125.6 | 22.0 |
| ClC1CCC2CCC12 + water (O) -> OC1CCC2CCC12 + hydrogen chloride (Cl) | 24.8 | 26.8 | -4.7 |
| ClC1CCC2CCC12 -> C1=CC2CCC2C1 + hydrogen chloride (Cl) | 63.6 | 18.5 | -3.2 |
| ClC1CCC2CCC12 + hydrogen ([H][H]) -> CCC1CCC(Cl)C1 | -132.2 | -102.7 | 18.0 |
| ClC1CCC2CCC12 + hydrogen ([H][H]) -> ClC1CCCCCC1 | -124.0 | -89.9 | 15.8 |
| ClC1CCC2CCC12 -> C1=C2CCC2CC1 + hydrogen chloride (Cl) | 114.2 | 68.1 | -11.9 |
| O=C(O)CC1CCOC1=O + methane (C) -> CCC1CCOC1=O + formic acid (O=CO) | 42.3 | 34.5 | -6.0 |
| O=C(O)CC1CCOC1=O -> CC1CCOC1=O + carbon dioxide (O=C=O) | -26.3 | -70.5 | 12.3 |
| O=C(O)CC1CCOC1=O + methylamine (CN) -> CNC(=O)CC1CCOC1=O + water (O) | -33.2 | -28.6 | 5.0 |
| O=C(O)CC1CCOC1=O + methanol (CO) -> COC(=O)CC1CCOC1=O + water (O) | -21.0 | -15.9 | 2.8 |
| O=C(O)CC1CCOC1=O + chlorine (ClCl) -> O=C(O)CC1C(=O)OCC1Cl + hydrogen chloride (Cl) | -121.4 | -117.7 | 20.6 |
| O=C(O)CC1CCOC1=O + chlorine (ClCl) -> O=C(O)CC1CC(Cl)OC1=O + hydrogen chloride (Cl) | -129.7 | -125.6 | 22.0 |
| O=C(O)CC1CCOC1=O + methane (C) -> acetic acid (CC(=O)O) + CC1CCOC1=O | 11.7 | 1.0 | -0.2 |
| O=C(O)n1cnnn1 + chlorine (ClCl) -> O=C(O)n1nnnc1Cl + hydrogen chloride (Cl) | -89.8 | -87.8 | 15.4 |
| O=C(O)n1cnnn1 + nitric acid (O[N+](=O)[O-]) -> O=C(O)n1nnnc1[N+](=O)[O-] + water (O) | -41.8 | -37.8 | 6.6 |
| O=C(O)n1cnnn1 + methanol (CO) -> COC(=O)n1cnnn1 + water (O) | -19.8 | -16.5 | 2.9 |
| O=C(O)n1cnnn1 + methylamine (CN) -> CNC(=O)n1cnnn1 + water (O) | -56.8 | -55.6 | 9.7 |
| O=C(O)c1ccc2ccc(F)nc2c1 + methylamine (CN) -> CNC(=O)c1ccc2ccc(F)nc2c1 + water (O) | -26.8 | -24.6 | 4.3 |
| O=C(O)c1ccc2ccc(F)nc2c1 + chlorine (ClCl) -> O=C(O)c1ccc2cc(Cl)c(F)nc2c1 + hydrogen chloride (Cl) | -108.0 | -105.7 | 18.5 |
| O=C(O)c1ccc2ccc(F)nc2c1 + methanol (CO) -> COC(=O)c1ccc2ccc(F)nc2c1 + water (O) | -21.5 | -16.5 | 2.9 |
| O=C(O)c1ccc2ccc(F)nc2c1 -> Fc1ccc2ccccc2n1 + carbon dioxide (O=C=O) | -19.4 | -64.1 | 11.2 |
| O=C(O)c1ccc2ccc(F)nc2c1 + methane (C) -> Cc1ccc2ccc(F)nc2c1 + formic acid (O=CO) | 36.4 | 25.9 | -4.5 |
| O=C(O)c1ccc2ccc(F)nc2c1 + chlorine (ClCl) -> O=C(O)c1ccc2c(Cl)cc(F)nc2c1 + hydrogen chloride (Cl) | -118.2 | -115.9 | 20.3 |
| O=C(O)c1ccc2ccc(F)nc2c1 + nitric acid (O[N+](=O)[O-]) -> O=C(O)c1ccc2cc([N+](=O)[O-])c(F)nc2c1 + water (O) | -87.6 | -81.8 | 14.3 |
| O=C(O)c1ccc2ccc(F)nc2c1 + nitric acid (O[N+](=O)[O-]) -> O=C(O)c1cc([N+](=O)[O-])c2ccc(F)nc2c1 + water (O) | -105.0 | -99.2 | 17.4 |